# Reaction thermochemistry, calculated (gas phase, 298.15 K, from a machine-learned potential, ±3 kJ/mol)

| reaction | type | reaction enthalpy (kJ/mol) |
| --- | --- | --- |
| COc1cnc(C#N)cn1 + water (O) ⇌ COc1cnc(C(N)=O)cn1 | addition of water to the C≡N bond | -101 |
| COc1cnc(C#N)cn1 + chlorine (ClCl) ⇌ COc1cnc(C#N)c(Cl)n1 + hydrogen chloride (Cl) | chlorination of the aromatic ring | -118 |
| COc1cnc(C#N)cn1 + nitric acid (O[N+](=O)[O-]) ⇌ COc1ncc(C#N)nc1[N+](=O)[O-] + water (O) | nitration of the aromatic ring with nitric acid | -87 |
| COc1cnc(C(C)=O)cn1 + chlorine (ClCl) ⇌ CC(=O)c1cnc(OCCl)cn1 + hydrogen chloride (Cl) | chlorination of a saturated carbon | -119 |
| COc1cnc(C(C)=O)cn1 + methylamine (CN) ⇌ CN=C(C)c1cnc(OC)cn1 + water (O) | imine formation with methylamine | -4 |
| COc1cnc(C(C)=O)cn1 + nitric acid (O[N+](=O)[O-]) ⇌ COc1cnc(C(C)=O)c([N+](=O)[O-])n1 + water (O) | nitration of the aromatic ring with nitric acid | -90 |
| COc1cnc(C(C)=O)cn1 + methane (C) ⇌ ethane (CC) + COc1cnc(C=O)cn1 | exchange of groups with methane | 42 |
| COc1cnc(C(F)(F)F)cn1 + chlorine (ClCl) ⇌ COc1cnc(C(F)(F)F)c(Cl)n1 + hydrogen chloride (Cl) | chlorination of the aromatic ring | -110 |
| COc1cnc(C(F)(F)F)cn1 + chlorine (ClCl) ⇌ FC(F)(F)c1cnc(OCCl)cn1 + hydrogen chloride (Cl) | chlorination of a saturated carbon | -118 |
| COc1cnc(C(F)(F)F)cn1 + nitric acid (O[N+](=O)[O-]) ⇌ COc1cnc(C(F)(F)F)c([N+](=O)[O-])n1 + water (O) | nitration of the aromatic ring with nitric acid | -83 |